Calculated geometry and vibrations of CC(=O)O/N=C\C=C\C(=O)O, C6H7NO4 (gas phase, Å, at the energy minimum):

Harmonic vibrations (cm^-1): 35, 43, 68, 113, 161, 172, 184, 197, 251, 348, 464, 497, 538, 549, 571, 587, 628, 697, 734, 864, 887, 925, 936, 981, 1020, 1033, 1068, 1143, 1210, 1235, 1280, 1320, 1352, 1398, 1409, 1472, 1483, 1639, 1684, 1800, 1846, 3075, 3153, 3180, 3185, 3199, 3232, 3781
Zero-point energy: 82.4 kcal/mol
Entropy at 298.15 K (vibrations below 60 cm^-1 counted as 60): 445.1 J/(mol K)
Rotational constants (GHz): 3.213, 0.391, 0.349

18
CC(=O)O/N=C\C=C\C(=O)O C6H7NO4
C -0.1146 0.9258 -0.7862
O -0.8426 3.3297 -3.3356
H 0.7212 -3.3460 3.2220
H 0.6010 -1.5721 3.3890
C 0.7190 0.7610 0.3920
H -0.7690 0.1185 -1.0769
C -0.0806 -2.3893 1.5385
O -1.6738 1.2674 -3.0300
H -2.1538 1.5340 -3.8234
C -0.0680 2.0620 -1.4956
H 1.3822 1.5661 0.6834
N 0.7801 -0.2569 1.1706
H 1.8692 -2.2545 2.3978
O -0.8098 -3.2788 1.2167
C 0.8403 -2.3934 2.7186
O -0.0996 -1.2614 0.7426
H 0.5800 2.8829 -1.2210
C -0.8813 2.3050 -2.7025